Computed reaction thermochemistry (gas phase, 298.15 K, ±2 kJ/mol)

reaction	type	reaction enthalpy (kJ/mol)
CCC(C)C(C)C + C = CC + CCCC(C)C	exchange of groups with methane	9.9
CCC(C)C(C)C + C = CC(C)C + CCCC	exchange of groups with methane	7.4
CCC(C)C(C)C + ClCl = CCC(C)(Cl)C(C)C + Cl	chlorination of a saturated carbon	-142.1
CCC(C)C(C)C + ClCl = CCC(CCl)C(C)C + Cl	chlorination of a saturated carbon	-122.5